Torsional profiles of [SiH3]OCc1cccs1, calculated (gas phase, the rest relaxed at each angle, atoms numbered as in the SMILES, hydrogens last, ±0.1 kcal/mol)

| O2-C3-C4-C5 angle (degrees) | relative energy (kcal/mol) |
| --- | --- |
| 0 | 0.5 |
| 30 | 0.7 |
| 60 | 0.8 |
| 90 | 0.3 |
| 120 | 0.0 |
| 150 | 0.2 |
| 180 | 0.6 |
| 210 | 0.2 |
| 240 | 0.0 |
| 270 | 0.3 |
| 300 | 0.8 |
| 330 | 0.7 |